# Bonds broken and formed (computed, gas phase, 298.15 K, bond dissociation enthalpies in kJ/mol, ±3 kJ/mol)

C=COCc1cc(OC2CC2)ncc1C(=O)Nc1nnc(Cl)[nH]1 + ClCl (chlorine) -> Cl (hydrogen chloride) + C=COCc1cc(OC2CC2)nc(Cl)c1C(=O)Nc1nnc(Cl)[nH]1: ΔH -113.6 kJ/mol
  broken: H-C in C=COCc1cc(OC2CC2)ncc1C(=O)Nc1nnc(Cl)[nH]1 442.4, Cl-Cl in ClCl (chlorine) 242.0
  formed: H-Cl in Cl (hydrogen chloride) 431.1, C-Cl in C=COCc1cc(OC2CC2)nc(Cl)c1C(=O)Nc1nnc(Cl)[nH]1 366.9